**Bond dissociation enthalpy by substituent (calculated, isolated molecules, 298.15 K, ±0.02 eV)**

substituent      molecule            product                        bond dissociation enthalpy (eV)
ethyl            CCCCCCCN(C)C        [CH2]CCCC + [CH2]CN(C)C        3.811
dimethylamino    CN(C)CCCCCN(C)C     [CH2]CN(C)C + [CH2]CCN(C)C     3.824
aminomethyl      CN(C)CCCCCCN        [CH2]CN(C)C + [CH2]CCCN        3.833
formyl           CN(C)CCCCCC=O       [CH2]CN(C)C + [CH2]CCC=O       3.835
methyl           CCCCCCN(C)C         [CH2]CCC + [CH2]CN(C)C         3.835
H                CCCCCN(C)C          [CH2]CC + [CH2]CN(C)C          3.837
cyclopropyl      CN(C)CCCCCC1CC1     [CH2]CN(C)C + [CH2]CCC1CC1     3.840
tert-butyl       CN(C)CCCCCC(C)(C)C  [CH2]CN(C)C + [CH2]CCC(C)(C)C  3.845
acetamido        CC(=O)NCCCCCN(C)C   [CH2]CCNC(C)=O + [CH2]CN(C)C   3.846
mercapto         CN(C)CCCCCS         [CH2]CN(C)C + [CH2]CCS         3.847
methoxy          COCCCCCN(C)C        [CH2]CCOC + [CH2]CN(C)C        3.851
trifluoromethyl  CN(C)CCCCCC(F)(F)F  [CH2]CN(C)C + [CH2]CCC(F)(F)F  3.851
methoxycarbonyl  COC(=O)CCCCCN(C)C   [CH2]CCC(=O)OC + [CH2]CN(C)C   3.858
chloro           CN(C)CCCCCCl        [CH2]CN(C)C + [CH2]CCCl        3.862
bromo            CN(C)CCCCCBr        [CH2]CN(C)C + [CH2]CCBr        3.867
acetyl           CC(=O)CCCCCN(C)C    [CH2]CCC(C)=O + [CH2]CN(C)C    3.870
carboxy          CN(C)CCCCCC(=O)O    [CH2]CN(C)C + [CH2]CCC(=O)O    3.875
cyano            CN(C)CCCCCC#N       [CH2]CN(C)C + [CH2]CCC#N       3.881
hydroxy          CN(C)CCCCCO         [CH2]CN(C)C + [CH2]CCO         3.893
carbamoyl        CN(C)CCCCCC(N)=O    [CH2]CN(C)C + [CH2]CCC(N)=O    3.967